# Computed proton affinities (isolated molecules, 298.15 K, ±2 kJ/mol)

## SC=Cc1ccc(Cl)cc1

ion formed: atom, proton affinity (kJ/mol)
- [SH2+]C=Cc1ccc(Cl)cc1: S, 780.1

## SC=Cc1ccccc1

- [SH2+]C=Cc1ccccc1: S, 788.9

## [N-]=[N+]=NC(=O)C=CBr

- [N-]=[N+]=NC(=[OH+])C=CBr: O, 823.5